# Enthalpies of isomers of C15H23N3O3S (computed, gas phase, 298.15 K, ±0.04 eV)

isomer: relative enthalpy (eV)
- C[C@@H]1C[C@H]2CCO[C@@]2(NS(=O)(=O)[C@@H]2CCCc3nc[nH]c32)C1: 0.000
- NS(=O)(=O)[C@@H]1CNCN(CC[C@H]2CCc3ccccc3O2)C1: 0.765
- C[C@@H](OCc1cncnc1O)[C@@H]1CCCS[C@H]2NC[C@@H](O)[C@@H]12: 0.825
- O=S(=O)(N[C@@H]1CCCCN1)c1ccc2c(n1)OCCCCC2: 0.980